Calculated reaction thermochemistry (gas phase, 298.15 K, from a machine-learned potential, ±3 kJ/mol):

reaction: type, heat of reaction (kJ/mol)
COCC(C=O)Cc1ccc(F)cc1 + hydrogen ([H][H]) ⇌ COCC(CO)Cc1ccc(F)cc1: hydrogenation of the C=O bond, -78
CC(=O)NCN=CCS + water (O) ⇌ acetic acid (CC(=O)O) + NCN=CCS: hydrolysis of the C(=O)-N bond, 19
C=Cc1cc(C(=O)OC)no1 + water (O) ⇌ C=Cc1cc(C(=O)O)no1 + methanol (CO): hydrolysis of the C(=O)-O bond, 21
CC(=Cc1ncn[nH]1)c1cccc2c(O)cc(C(F)(F)F)cc12 + methane (C) ⇌ ethane (CC) + Oc1cc(C(F)(F)F)cc2c(C=Cc3ncn[nH]3)cccc12: exchange of groups with methane, 26
FC(F)(F)C=CC[SiH3] + chlorine (ClCl) ⇌ FC(F)(F)C=CC([SiH3])Cl + hydrogen chloride (Cl): chlorination of a saturated carbon, -109
C#Cc1cccc2cc(C(C)=O)[nH]c12 + hydrogen ([H][H]) ⇌ C=Cc1cccc2cc(C(C)=O)[nH]c12: hydrogenation of the C#C bond to C=C, -166